Reaction enthalpies from bond strengths (computed, gas phase, 298.15 K, bond dissociation enthalpies in kJ/mol, ±2 kJ/mol)

CS(=O)(=O)CC=CCC(=O)O + S (hydrogen sulfide) → CS(=O)(=O)CS + C=CCC(=O)O; broken C-C in CS(=O)(=O)CC=CCC(=O)O 444.1, S-H in S (hydrogen sulfide) 380.5; formed C-S in CS(=O)(=O)CS 322.5, C-H in C=CCC(=O)O 465.7; ΔH 824.6 - 788.2 = 36.4 kJ/mol